**Conformers (computed, gas phase, atoms numbered as in the SMILES, hydrogens last, machine-learned potential, ±0.004 eV)**

**[SiH3]/C=C/C=C/[SiH3]**

conformer: shape, ΔE (eV)
1: C2-C3-C4-C5 -180°, 0.000
2: C2-C3-C4-C5 29°, 0.127

**Br/C=C/C=N/C1CC1**

1: C2-C3-C4-N5 179°; C4-N5-C6-C7 147°, 0.000
2: C2-C3-C4-N5 -1°; C4-N5-C6-C7 -147°, 0.095
3: C2-C3-C4-N5 0°; C4-N5-C6-C7 -37°, 0.246